**Geometry (calculated, isolated molecules, Å, at the energy minimum)**

16
C8H5BrFN
C 0.975 2.082 0.580
H -1.276 -2.364 -1.956
F -0.348 -1.531 2.379
C 0.098 0.439 -0.661
H 0.819 2.380 -1.569
H -0.425 -0.161 -2.672
H 0.789 1.064 2.430
C 0.663 1.757 -0.707
C -0.378 -1.199 1.075
C 0.107 0.044 0.692
Br 1.745 3.634 1.255
H -1.246 -3.027 0.439
C -0.884 -1.674 -1.224
C -0.873 -2.062 0.130
N 0.645 1.062 1.438
C -0.409 -0.442 -1.629

Structure: Fc1cccc2cc(Br)[nH]c12

29
C15H12FN
C -1.792 1.106 3.725
C -0.436 0.438 1.871
H 2.153 2.207 0.783
C 0.072 -0.024 -2.653
H 1.496 -2.866 -1.496
C 1.126 0.357 0.274
C -0.980 2.246 3.884
C 1.858 -0.238 -0.888
H -1.591 -2.387 -4.426
H 2.462 0.546 -1.346
C 0.844 -2.222 -2.072
H 2.547 -1.008 -0.535
C -0.824 -0.576 -3.559
H -0.401 -1.106 0.423
C -0.892 -1.958 -3.723
C -0.057 -2.780 -2.978
H -0.103 -3.853 -3.098
H 0.703 3.375 3.186
C 1.362 1.504 0.981
F -2.266 -0.887 2.535
C 0.374 1.582 2.019
N 0.044 -0.299 0.821
C -1.512 0.215 2.719
H -2.630 0.920 4.380
H -1.471 0.070 -4.136
H 0.114 1.049 -2.517
H -1.210 2.938 4.681
C 0.093 2.493 3.048
C 0.919 -0.843 -1.902

Structure: Fc1cccc2cc(Cc3ccccc3)[nH]c12

27
C15H10N2
C 2.724 -1.000 1.558
H -0.412 -2.013 -2.174
H 1.578 0.051 4.194
C -1.054 1.250 3.949
C -1.844 -0.725 -3.124
H -3.195 0.772 -3.864
C 1.836 -1.030 -0.702
C 0.672 -0.371 -0.335
C 1.083 0.113 3.242
C 1.557 -0.341 1.974
N -0.476 0.574 1.684
H 3.504 -1.241 2.267
C -0.842 -1.021 -2.207
H 3.737 -1.844 -0.119
C -0.157 0.657 3.023
C 2.848 -1.337 0.227
C 0.559 -0.036 1.024
C -0.394 -0.052 -1.306
H -1.348 0.856 1.276
C -2.415 0.543 -3.152
C -0.971 1.221 -1.346
C -1.974 1.516 -2.262
N -1.796 1.739 4.693
H -2.403 2.508 -2.287
H -0.607 1.993 -0.681
H 1.974 -1.295 -1.742
H -2.183 -1.487 -3.811

Structure: N#Cc1cc2cccc(-c3ccccc3)c2[nH]1

18
C10H5N3
C -2.673 -0.661 0.517
C -0.386 -0.093 -0.136
H -1.609 -0.430 2.985
H 2.649 0.667 -1.266
C 0.432 0.075 2.495
C 0.955 0.233 0.158
N 0.935 0.281 -4.633
C 1.618 0.412 -1.093
C 0.825 0.242 -3.480
H 2.381 0.566 1.747
C -0.900 -0.247 2.190
N -3.745 -0.919 0.160
H -1.386 -0.318 -1.988
N -0.537 -0.114 -1.490
C -1.328 -0.336 0.873
C 1.359 0.316 1.498
H 0.729 0.135 3.531
C 0.680 0.192 -2.068

Structure: N#Cc1cc2cccc(C#N)c2[nH]1

21
C10H7N3O
N 0.871 -0.589 -3.275
C 2.138 0.927 3.157
C -0.062 -0.153 -1.073
H -0.712 0.503 3.469
C -2.166 -0.163 0.853
H 2.218 0.524 0.411
H 0.061 -1.134 -3.499
C 1.095 0.599 2.250
N 2.990 1.191 3.897
C -0.242 0.420 2.505
C 1.089 -0.148 -2.010
H 1.682 -0.684 -3.859
C 0.178 0.118 0.283
N 1.349 0.412 0.910
C -2.417 -0.413 -0.483
C -0.852 0.111 1.253
H -2.971 -0.171 1.575
H -3.426 -0.613 -0.813
H -1.635 -0.584 -2.466
C -1.379 -0.407 -1.431
O 2.191 0.253 -1.655

Structure: N#Cc1cc2cccc(C(N)=O)c2[nH]1